Conformers (calculated, isolated molecules, atoms numbered as in the SMILES, hydrogens last, ±0.004 eV)

C#CCCC(=O)[C@@H](O)CCl:

conformer	shape	relative energy (eV)
1	C2-C3-C4-C5 179°; C3-C4-C5-O6 5°; C4-C5-C7-O8 -179°; C5-C7-O8-H17 2°; C5-C7-C9-Cl10 -52°; hydrogen bond O8-H···O6 1.99 Å	0.000
2	C2-C3-C4-C5 71°; C3-C4-C5-O6 24°; C4-C5-C7-O8 -176°; C5-C7-O8-H17 0°; C5-C7-C9-Cl10 -53°; hydrogen bond O8-H···O6 2.00 Å	0.013
3	C2-C3-C4-C5 179°; C3-C4-C5-O6 0°; C4-C5-C7-O8 166°; C5-C7-O8-H17 11°; C5-C7-C9-Cl10 77°; hydrogen bond O8-H···O6 1.96 Å	0.042
4	C2-C3-C4-C5 69°; C3-C4-C5-O6 22°; C4-C5-C7-O8 175°; C5-C7-O8-H17 3°; C5-C7-C9-Cl10 77°; hydrogen bond O8-H···O6 1.95 Å	0.047
5	C2-C3-C4-C5 -52°; C3-C4-C5-O6 129°; C4-C5-C7-O8 172°; C5-C7-O8-H17 7°; C5-C7-C9-Cl10 77°; hydrogen bond O8-H···O6 1.94 Å	0.063

COCOC(=O)OCC(F)F:

conformer	shape	relative energy (eV)
1	C1-O2-C3-O4 -69°; O2-C3-O4-C5 -85°; C3-O4-C5-O6 -8°; O4-C5-O7-C8 177°; C5-O7-C8-C9 79°	0.000
2	C1-O2-C3-O4 -69°; O2-C3-O4-C5 -85°; C3-O4-C5-O6 -6°; O4-C5-O7-C8 -180°; C5-O7-C8-C9 -79°	0.007
3	C1-O2-C3-O4 -70°; O2-C3-O4-C5 -177°; C3-O4-C5-O6 1°; O4-C5-O7-C8 -178°; C5-O7-C8-C9 -80°	0.040
4	C1-O2-C3-O4 -70°; O2-C3-O4-C5 -180°; C3-O4-C5-O6 1°; O4-C5-O7-C8 178°; C5-O7-C8-C9 79°	0.044
5	C1-O2-C3-O4 -70°; O2-C3-O4-C5 -176°; C3-O4-C5-O6 1°; O4-C5-O7-C8 -179°; C5-O7-C8-C9 -176°	0.060

CC(=O)[C@@]1(B(O)O)CO[C@@H]1N:

conformer	shape	relative energy (eV)
1	C1-C2-C4-B5 60°; C2-C4-B5-O6 76°; C4-B5-O6-H15 -179°; C4-B5-O7-H16 -8°; O9-C10-N11-H20 87°; hydrogen bond O7-H···N11 1.97 Å	0.000
2	C1-C2-C4-B5 -156°; C2-C4-B5-O6 -103°; C4-B5-O6-H15 -2°; C4-B5-O7-H16 -178°; O9-C10-N11-H20 82°; hydrogen bond O6-H···N11 2.05 Å	0.080
3	C1-C2-C4-B5 80°; C2-C4-B5-O6 120°; C4-B5-O6-H15 179°; C4-B5-O7-H16 -178°; O9-C10-N11-H20 169°	0.385
4	C1-C2-C4-B5 167°; C2-C4-B5-O6 -80°; C4-B5-O6-H15 177°; C4-B5-O7-H16 -177°; O9-C10-N11-H20 68°	0.416

C#C[C@@H]1CCCNCC[C@@]1(Br)OC:

conformer	shape	relative energy (eV)
1	C9-C10-O12-C13 -51°	0.000
2	C9-C10-O12-C13 -50°	0.124
3	C9-C10-O12-C13 -50°	0.137
4	C9-C10-O12-C13 -49°	0.195
5	C9-C10-O12-C13 -177°	0.216